Computed conformers of C=CC[C@@H](C=C)C[C@@H](C=C)C(C)=O (gas phase, atoms numbered as in the SMILES, hydrogens last, from a machine-learned potential, ±0.1 kcal/mol)

conformer,shape,ΔE (kcal/mol)
1,C1-C2-C3-C4 121°; C2-C3-C4-C5 174°; C3-C4-C5-C6 -116°; C3-C4-C7-C8 -179°; C4-C7-C8-C9 -50°,0.00
2,C1-C2-C3-C4 125°; C2-C3-C4-C5 170°; C3-C4-C5-C6 113°; C3-C4-C7-C8 165°; C4-C7-C8-C9 169°,0.22
3,C1-C2-C3-C4 -134°; C2-C3-C4-C5 70°; C3-C4-C5-C6 8°; C3-C4-C7-C8 -68°; C4-C7-C8-C9 162°,0.40
4,C1-C2-C3-C4 116°; C2-C3-C4-C5 165°; C3-C4-C5-C6 114°; C3-C4-C7-C8 164°; C4-C7-C8-C9 173°,0.46
5,C1-C2-C3-C4 113°; C2-C3-C4-C5 -71°; C3-C4-C5-C6 127°; C3-C4-C7-C8 56°; C4-C7-C8-C9 59°,0.49